Calculated conformers (gas phase, atoms numbered as in the SMILES, hydrogens last, from a machine-learned potential, ±0.1 kcal/mol):

**NNc1ccccc1Cn1ccnc1**

conformer,shape,relative energy (kcal/mol)
1,H15-N1-N2-C3 -94°; N1-N2-C3-C4 -13°; C7-C8-C9-N10 117°; C8-C9-N10-C11 -44°,0.00
2,H15-N1-N2-C3 -149°; N1-N2-C3-C4 14°; C7-C8-C9-N10 -118°; C8-C9-N10-C11 -143°,0.28
3,H15-N1-N2-C3 36°; N1-N2-C3-C4 18°; C7-C8-C9-N10 5°; C8-C9-N10-C11 78°,1.55
4,H15-N1-N2-C3 -159°; N1-N2-C3-C4 -122°; C7-C8-C9-N10 -19°; C8-C9-N10-C11 -71°,2.23
5,H15-N1-N2-C3 -26°; N1-N2-C3-C4 90°; C7-C8-C9-N10 -109°; C8-C9-N10-C11 -135°,2.79

**NNc1ccccc1NC(=O)c1ccccc1**

conformer,shape,relative energy (kcal/mol)
1,H18-N1-N2-C3 -77°; N1-N2-C3-C4 12°; C7-C8-N9-C10 -130°; C8-N9-C10-O11 -5°; N9-C10-C12-C13 25°; hydrogen bond N2-H···O11 1.92 Å,0.00
2,H18-N1-N2-C3 -167°; N1-N2-C3-C4 -127°; C7-C8-N9-C10 -19°; C8-N9-C10-O11 -2°; N9-C10-C12-C13 161°,0.03
3,H18-N1-N2-C3 86°; N1-N2-C3-C4 95°; C7-C8-N9-C10 -16°; C8-N9-C10-O11 -3°; N9-C10-C12-C13 -24°,0.42
4,H18-N1-N2-C3 38°; N1-N2-C3-C4 9°; C7-C8-N9-C10 -23°; C8-N9-C10-O11 -7°; N9-C10-C12-C13 -23°,0.92
5,H18-N1-N2-C3 -83°; N1-N2-C3-C4 20°; C7-C8-N9-C10 -39°; C8-N9-C10-O11 153°; N9-C10-C12-C13 -30°,2.37

**NNc1ccccc1N[C@H]1Cc2nncc(F)c21**

conformer,shape,relative energy (kcal/mol)
1,H19-N1-N2-C3 -36°; N1-N2-C3-C4 -14°; C7-C8-N9-C10 -7°; C8-N9-C10-C11 -173°,0.00
2,H19-N1-N2-C3 82°; N1-N2-C3-C4 -14°; C7-C8-N9-C10 -7°; C8-N9-C10-C11 78°,0.53
3,H19-N1-N2-C3 -81°; N1-N2-C3-C4 -101°; C7-C8-N9-C10 -18°; C8-N9-C10-C11 -169°,0.79
4,H19-N1-N2-C3 -82°; N1-N2-C3-C4 14°; C7-C8-N9-C10 7°; C8-N9-C10-C11 179°,0.87
5,H19-N1-N2-C3 33°; N1-N2-C3-C4 -103°; C7-C8-N9-C10 -16°; C8-N9-C10-C11 82°,1.32

**NNc1ccccc1OC(F)(F)F**

conformer,shape,relative energy (kcal/mol)
1,H14-N1-N2-C3 -35°; N1-N2-C3-C4 -24°; C7-C8-O9-C10 -77°; C8-O9-C10-F11 68°,0.00
2,H14-N1-N2-C3 -147°; N1-N2-C3-C4 27°; C7-C8-O9-C10 -82°; C8-O9-C10-F11 -58°,0.43
3,H14-N1-N2-C3 -35°; N1-N2-C3-C4 -24°; C7-C8-O9-C10 -5°; C8-O9-C10-F11 -178°,0.79
4,H14-N1-N2-C3 -94°; N1-N2-C3-C4 -22°; C7-C8-O9-C10 -5°; C8-O9-C10-F11 -58°,1.33
5,H14-N1-N2-C3 -85°; N1-N2-C3-C4 -125°; C7-C8-O9-C10 -79°; C8-O9-C10-F11 -51°,2.69

**NNc1ccccc1S(=O)(=O)N[C@H]1CCCOC1**

conformer,shape,relative energy (kcal/mol)
1,H19-N1-N2-C3 -98°; N1-N2-C3-C4 -11°; C7-C8-S9-O10 6°; C8-S9-N12-C13 61°; S9-N12-C13-C14 130°; N12 on C13 axial; hydrogen bond N2-H···O11 2.03 Å,0.00
2,H19-N1-N2-C3 96°; N1-N2-C3-C4 20°; C7-C8-S9-O10 -26°; C8-S9-N12-C13 57°; S9-N12-C13-C14 136°; N12 on C13 axial; hydrogen bond N2-H···O11 1.91 Å,1.69
3,H19-N1-N2-C3 -145°; N1-N2-C3-C4 17°; C7-C8-S9-O10 -8°; C8-S9-N12-C13 -77°; S9-N12-C13-C14 139°; N12 on C13 axial; hydrogen bond N2-H···O11 2.03 Å,2.02
4,H19-N1-N2-C3 42°; N1-N2-C3-C4 16°; C7-C8-S9-O10 -7°; C8-S9-N12-C13 -81°; S9-N12-C13-C14 143°; N12 on C13 axial; hydrogen bond N2-H···O11 2.05 Å,2.37
5,H19-N1-N2-C3 -77°; N1-N2-C3-C4 16°; C7-C8-S9-O10 -7°; C8-S9-N12-C13 -80°; S9-N12-C13-C14 139°; N12 on C13 axial; hydrogen bond N2-H···O11 2.05 Å,2.38

**NNc1ccccc1S(N)(=O)=O**

conformer,shape,relative energy (kcal/mol)
1,H13-N1-N2-C3 -94°; N1-N2-C3-C4 -12°; C7-C8-S9-N10 -111°; C8-S9-N10-H20 68°; hydrogen bond N2-H···O11 2.03 Å,0.00
2,H13-N1-N2-C3 -41°; N1-N2-C3-C4 -14°; C7-C8-S9-N10 -112°; C8-S9-N10-H20 -60°; hydrogen bond N2-H···O11 2.05 Å,0.31
3,H13-N1-N2-C3 144°; N1-N2-C3-C4 -14°; C7-C8-S9-N10 -108°; C8-S9-N10-H20 -133°; hydrogen bond N2-H···O12 2.01 Å,1.64
4,H13-N1-N2-C3 -41°; N1-N2-C3-C4 -15°; C7-C8-S9-N10 -108°; C8-S9-N10-H20 112°; hydrogen bond N2-H···O12 2.03 Å,1.71
5,H13-N1-N2-C3 -42°; N1-N2-C3-C4 -15°; C7-C8-S9-N10 30°; C8-S9-N10-H20 100°; hydrogen bond N2-H···O12 1.98 Å,4.01